Calculated enthalpies of isomers (gas phase, 298.15 K)

C12H11N9O2 (±1 kcal/mol)

| isomer | enthalpy above the lowest of these (kcal/mol) |
| --- | --- |
| c1cncc(O[C@@H](Nc2cnc3c(n2)NCN3)c2nnno2)c1 | 0.0 |
| NCc1cnn([C@@H](C(=O)Oc2cccnn2)c2cncnn2)n1 | 13.8 |

C10H14N2O (±0.2 kcal/mol)

| isomer | enthalpy above the lowest of these (kcal/mol) |
| --- | --- |
| COc1ccc(C/N=C/CN)cc1 | 0.0 |
| COc1ccc(C/N=C\CN)cc1 | 4.4 |

C15H27N3O (±0.3 kcal/mol)

| isomer | enthalpy above the lowest of these (kcal/mol) |
| --- | --- |
| CN([C@@H]1CCCO1)[C@H]1CCC[C@@H](CN)CC[C@@H]1C#N | 0.0 |
| CN([C@@H]1CCCO1)[C@@H]1CCC[C@H](CN)CC[C@@H]1C#N | 1.1 |
| CN([C@@H]1CCCO1)[C@@H]1CCC[C@@H](CN)CC[C@H]1C#N | 1.6 |
| CN([C@@H]1CCCO1)[C@@H]1CCC[C@H](CN)CC[C@H]1C#N | 2.5 |

C10H12ClF3S (±0.7 kcal/mol)

| isomer | enthalpy above the lowest of these (kcal/mol) |
| --- | --- |
| CCc1csc([C@@H](C)CC(F)(F)F)c1Cl | 0.0 |
| C#C[C@@]1(SC)C[C@H](F)CC[C@@]1(Cl)C(F)F | 52.1 |

C6H12FNO (±0.19 kcal/mol)

| isomer | enthalpy above the lowest of these (kcal/mol) |
| --- | --- |
| CN(C)/C=C/OCCF | 0.0 |
| CN(C)/C=C\OCCF | 0.6 |

C7H14O2 (±0.19 kcal/mol)

| isomer | enthalpy above the lowest of these (kcal/mol) |
| --- | --- |
| CCCO/C=C\CCO | 0.0 |
| CCCO/C=C/CCO | 0.2 |

C8H15ClN2OS (±0.2 kcal/mol)

| isomer | enthalpy above the lowest of these (kcal/mol) |
| --- | --- |
| CN(C)[C@@H]1C[C@@H](Cl)CS[C@H]1/C=N/O | 0.0 |
| CN(C)[C@@H]1C[C@@H](Cl)CS[C@H]1/C=N\O | 0.4 |
| CN(C)[C@@H]1C[C@@H](Cl)CS[C@@H]1/C=N/O | 1.7 |
| CN(C)[C@@H]1C[C@@H](Cl)CS[C@@H]1/C=N\O | 2.0 |

C11H13N (±0.2 kcal/mol)

| isomer | enthalpy above the lowest of these (kcal/mol) |
| --- | --- |
| C(=C\C1CC1)/Cc1ccncc1 | 0.0 |
| C(=C/C1CC1)/Cc1ccncc1 | 0.9 |